Calculated positions (Å), relaxed molecules. Atoms in the order of the SMILES, hydrogens last

c1ccc(Oc2cc(-c3ccncc3)n[nH]2)cc1

Bonds of each atom but hydrogen, with their lengths:
C1: C2 1.390, C18 1.392, H19 1.080
C2: C1 1.390, C3 1.391, H20 1.082
C3: C2 1.391, C4 1.384, H21 1.080
C4: C3 1.384, O5 1.392, C17 1.387
O5: C4 1.392, C6 1.348
C6: O5 1.348, C7 1.375, N16 1.347
C7: C6 1.375, C8 1.419, H22 1.073
C8: C7 1.419, C9 1.465, N15 1.330
C9: C8 1.465, C10 1.396, C14 1.392
C10: C9 1.396, C11 1.386, H23 1.080
C11: C10 1.386, N12 1.337, H24 1.083
N12: C11 1.337, C13 1.334
C13: N12 1.334, C14 1.389, H25 1.083
C14: C9 1.392, C13 1.389, H26 1.081
N15: C8 1.330, N16 1.349
N16: C6 1.347, N15 1.349, H27 1.003
C17: C4 1.387, C18 1.390, H28 1.081
C18: C1 1.392, C17 1.390, H29 1.080

Aromatic bonds: C1:C2, C1:C18, C2:C3, C3:C4, C4:C17, C6:C7, C6:N16, C7:C8, C8:N15, C9:C10, C9:C14, C10:C11, C11:N12, N12:C13, C13:C14, N15:N16, C17:C18

29
c1ccc(Oc2cc(-c3ccncc3)n[nH]2)cc1
C -0.187 -3.252 -3.331
C -0.911 -3.778 -2.268
C -1.628 -2.937 -1.423
C -1.609 -1.574 -1.664
O -2.370 -0.752 -0.838
C -1.662 0.072 -0.040
C -0.327 0.198 0.262
C -0.300 1.254 1.210
C 0.868 1.820 1.890
C 0.734 2.867 2.803
C 1.869 3.362 3.426
N 3.106 2.901 3.213
C 3.223 1.902 2.336
C 2.152 1.335 1.657
N -1.517 1.728 1.462
N -2.333 0.991 0.680
C -0.899 -1.028 -2.723
C -0.182 -1.878 -3.557
H 0.370 -3.908 -3.984
H -0.919 -4.845 -2.091
H -2.198 -3.320 -0.590
H 0.485 -0.378 -0.138
H -0.241 3.278 3.017
H 1.784 4.174 4.138
H 4.227 1.533 2.167
H 2.326 0.526 0.962
H -3.324 1.142 0.695
H -0.910 0.041 -2.883
H 0.374 -1.468 -4.387

CCc1cccc(CC(=O)O)c1

Bonds of each atom but hydrogen, with their lengths:
C1: C2 1.528, H13 1.089, H14 1.090, H15 1.090
C2: C1 1.528, C3 1.504, H16 1.090, H17 1.091
C3: C2 1.504, C4 1.395, C12 1.393
C4: C3 1.395, C5 1.389, H18 1.082
C5: C4 1.389, C6 1.391, H19 1.081
C6: C5 1.391, C7 1.392, H20 1.082
C7: C6 1.392, C8 1.510, C12 1.394
C8: C7 1.510, C9 1.507, H21 1.088, H22 1.087
C9: C8 1.507, O10 1.203, O11 1.348
O10: C9 1.203
O11: C9 1.348, H23 0.966
C12: C3 1.393, C7 1.394, H24 1.084

Double bond: C9=O10
Aromatic bonds: C3:C4, C3:C12, C4:C5, C5:C6, C6:C7, C7:C12

24
CCc1cccc(CC(=O)O)c1
C -0.577 2.825 1.380
C -0.849 2.504 -0.089
C -0.857 1.021 -0.340
C -2.042 0.288 -0.270
C -2.034 -1.090 -0.446
C -0.839 -1.756 -0.695
C 0.353 -1.041 -0.774
C 1.665 -1.748 -1.015
C 2.381 -1.950 0.295
O 3.211 -1.212 0.758
O 1.955 -3.059 0.933
C 0.332 0.341 -0.594
H -0.563 3.900 1.551
H 0.385 2.416 1.688
H -1.344 2.385 2.017
H -0.087 2.973 -0.712
H -1.810 2.928 -0.385
H -2.976 0.801 -0.081
H -2.958 -1.648 -0.393
H -0.829 -2.830 -0.829
H 1.490 -2.715 -1.482
H 2.313 -1.149 -1.650
H 2.420 -3.080 1.779
H 1.262 0.896 -0.649

OC/C=C\C=C\c1ccncc1

Bonds of each atom but hydrogen, with their lengths:
O1: C2 1.425, H13 0.959
C2: O1 1.425, C3 1.494, H14 1.092, H15 1.088
C3: C2 1.494, C4 1.345, H16 1.084
C4: C3 1.345, C5 1.449, H17 1.085
C5: C4 1.449, C6 1.346, H18 1.082
C6: C5 1.346, C7 1.462, H19 1.085
C7: C6 1.462, C8 1.394, C12 1.398
C8: C7 1.394, C9 1.390, H20 1.082
C9: C8 1.390, N10 1.335, H21 1.083
N10: C9 1.335, C11 1.338
C11: N10 1.338, C12 1.386, H22 1.082
C12: C7 1.398, C11 1.386, H23 1.080

Double bonds: C3=C4, C5=C6
Aromatic bonds: C7:C8, C7:C12, C8:C9, C9:N10, N10:C11, C11:C12

23
OC/C=C\C=C\c1ccncc1
O 2.861 -2.739 2.354
C 1.725 -2.897 1.509
C 0.476 -2.429 2.183
C -0.319 -1.421 1.782
C -0.136 -0.593 0.607
C -0.989 0.398 0.289
C -0.873 1.300 -0.856
C -1.799 2.330 -1.015
C -1.685 3.197 -2.095
N -0.726 3.110 -3.019
C 0.158 2.117 -2.866
C 0.130 1.203 -1.825
H 2.898 -1.818 2.620
H 1.881 -2.392 0.553
H 1.663 -3.965 1.309
H 0.226 -2.948 3.101
H -1.187 -1.186 2.389
H 0.725 -0.777 -0.022
H -1.845 0.567 0.934
H -2.602 2.459 -0.302
H -2.399 4.001 -2.225
H 0.930 2.052 -3.622
H 0.883 0.430 -1.782